Conformers of Cc1cc2c(c(O)n1)[C@H](COc1cc(F)c[nH]1)O[C@@H](C#N)C2, computed (isolated molecules, atoms numbered as in the SMILES, hydrogens last, ±0.4 kJ/mol)

conformer: shape | energy above the lowest (kJ/mol)
- 1: C5-C6-O7-H27 -178°; C5-C9-C10-O11 -51°; C9-C10-O11-C12 -178°; C10-O11-C12-C13 1° | 0.00
- 2: C5-C6-O7-H27 -178°; C5-C9-C10-O11 177°; C9-C10-O11-C12 -78°; C10-O11-C12-C13 -5° | 1.23
- 3: C5-C6-O7-H27 -178°; C5-C9-C10-O11 -47°; C9-C10-O11-C12 -96°; C10-O11-C12-C13 12° | 1.31
- 4: C5-C6-O7-H27 -179°; C5-C9-C10-O11 -51°; C9-C10-O11-C12 178°; C10-O11-C12-C13 2° | 1.71
- 5: C5-C6-O7-H27 -179°; C5-C9-C10-O11 -52°; C9-C10-O11-C12 180°; C10-O11-C12-C13 2° | 4.13